## Conformers (calculated, gas phase, atoms numbered as in the SMILES, hydrogens last, ±0.1 kcal/mol)

### N[C@H]1C[C@@H](C(F)F)[C@@H](NC(=O)NC[C@H]2CC[C@H](C(F)F)C2)C1

conformer: shape | ΔE (kcal/mol)
1: H23-N1-C2-C3 64°; C3-C4-C5-F6 -177°; C4-C8-N9-C10 -149°; C8-N9-C10-O11 15°; N9-C10-N12-C13 -173°; hydrogen bond N9-H···N1 2.15 Å | 0.00
2: H23-N1-C2-C3 61°; C3-C4-C5-F6 60°; C4-C8-N9-C10 -70°; C8-N9-C10-O11 -10°; N9-C10-N12-C13 176° | 1.25
3: H23-N1-C2-C3 -178°; C3-C4-C5-F6 -177°; C4-C8-N9-C10 -156°; C8-N9-C10-O11 14°; N9-C10-N12-C13 -175°; hydrogen bond N9-H···N1 2.15 Å | 1.85
4: H23-N1-C2-C3 178°; C3-C4-C5-F6 57°; C4-C8-N9-C10 -75°; C8-N9-C10-O11 11°; N9-C10-N12-C13 -165° | 1.88
5: H23-N1-C2-C3 -176°; C3-C4-C5-F6 -65°; C4-C8-N9-C10 -167°; C8-N9-C10-O11 6°; N9-C10-N12-C13 -169° | 2.78

### N[C@H]1C[C@H](NC[C@H]2C[C@]34[C@H](CCO[C@H]3O2)C[C@H]4N)CC[C@H]1F

1: H23-N1-C2-C3 -66°; C3-C4-N5-C6 170°; C4-N5-C6-C7 -154°; N5-C6-C7-C8 -42°; C16-C17-N18-H44 -82°; hydrogen bond N5-H···N18 2.21 Å | 0.00
2: H23-N1-C2-C3 -173°; C3-C4-N5-C6 72°; C4-N5-C6-C7 -119°; N5-C6-C7-C8 -62°; C16-C17-N18-H44 -74°; hydrogen bond N18-H···N5 2.21 Å | 0.59
3: H23-N1-C2-C3 55°; C3-C4-N5-C6 172°; C4-N5-C6-C7 171°; N5-C6-C7-C8 -177°; C16-C17-N18-H44 178° | 0.82
4: H23-N1-C2-C3 57°; C3-C4-N5-C6 61°; C4-N5-C6-C7 53°; N5-C6-C7-C8 63°; C16-C17-N18-H44 58° | 2.21

### N[C@H]1C[C@H](NC[C@H]2C[C@]34[C@@H](CCO[C@@H]3O2)C[C@@H]4N)CC[C@H]1F

1: H23-N1-C2-C3 176°; C3-C4-N5-C6 102°; C4-N5-C6-C7 -98°; N5-C6-C7-C8 -51°; C16-C17-N18-H44 65°; N1 on C2 axial; N5 on C4 equatorial; F22 on C21 equatorial; C8 on C9 axial; C17 on C9 equatorial; C16 on C10 equatorial; O15 on C14 equatorial | 0.00
2: H23-N1-C2-C3 176°; C3-C4-N5-C6 61°; C4-N5-C6-C7 -180°; N5-C6-C7-C8 -52°; C16-C17-N18-H44 78° | 0.54
3: H23-N1-C2-C3 -178°; C3-C4-N5-C6 165°; C4-N5-C6-C7 -178°; N5-C6-C7-C8 69°; C16-C17-N18-H44 74° | 0.88
4: H23-N1-C2-C3 -179°; C3-C4-N5-C6 166°; C4-N5-C6-C7 -172°; N5-C6-C7-C8 -177°; C16-C17-N18-H44 -173° | 1.78